Reaction thermochemistry (calculated, isolated molecules, 298.15 K, ±0.7 kcal/mol)

| reaction | reaction enthalpy (kcal/mol) | ΔG (kcal/mol) |
| --- | --- | --- |
| Nc1ccc(-c2ccc([SiH3])o2)cc1 + O[N+](=O)[O-] ⇌ Nc1ccc(-c2ccc([SiH3])o2)c([N+](=O)[O-])c1 + O | -25.1 | -23.4 |
| Nc1ccc(Br)o1 + Cl ⇌ Nc1ccc(Cl)o1 + Br | 0.8 | 0.8 |
| Nc1ccc(ON=O)o1 + O[N+](=O)[O-] ⇌ Nc1oc(ON=O)cc1[N+](=O)[O-] + O | -34.4 | -32.5 |
| Nc1ccc(P(=O)(O)O)o1 + O[N+](=O)[O-] ⇌ Nc1cc([N+](=O)[O-])c(P(=O)(O)O)o1 + O | -26.2 | -23.9 |